Computed electron affinities of radicals (isolated molecules, 298.15 K, from a machine-learned potential, ±0.6 kcal/mol)

| radical | anion | electron affinity (kcal/mol) |
| --- | --- | --- |
| C=C[C](C=O)P(C)C | C=C[C-](C=O)P(C)C | 52.0 |
| COc1cccc(C(=O)[N]c2cnoc2)c1 | COc1cccc(C(=O)[N-]c2cnoc2)c1 | 73.2 |
| CN(C)C1C[C](c2ccccc2)C(=O)O1 | CN(C)C1C[C-](c2ccccc2)C(=O)O1 | 48.2 |
| O=C(OCC(F)(F)F)[C](O)S | O=C(OCC(F)(F)F)[C-](O)S | 43.2 |
| O=C(OCC(F)(F)F)C(O)[S] | O=C(OCC(F)(F)F)C(O)[S-] | 69.9 |
| COC(=O)[C](N)C(C)(C)C | COC(=O)[C-](N)C(C)(C)C | 22.0 |
| COC(=O)C([NH])C(C)(C)C | COC(=O)C([NH-])C(C)(C)C | 29.3 |
| NCC[N]C(=O)c1cccc(O)c1 | NCC[N-]C(=O)c1cccc(O)c1 | 70.5 |
| NCCNC(=O)c1cccc([O])c1 | NCCNC(=O)c1cccc([O-])c1 | 59.9 |
| C[O] (methoxy radical) | C[O-] (methoxide) | 36.2 |
| [CH2]C(=O)Nc1cscc1Cc1ccccc1 | [CH2-]C(=O)Nc1cscc1Cc1ccccc1 | 42.1 |
| CC(=O)[N]c1cscc1Cc1ccccc1 | CC(=O)[N-]c1cscc1Cc1ccccc1 | 63.4 |
| CC(C)C1(F)NCC[C]1S(N)(=O)=O | CC(C)C1(F)NCC[C-]1S(N)(=O)=O | 45.7 |
| CC(C)C1(F)NCCC1S([NH])(=O)=O | CC(C)C1(F)NCCC1S([NH-])(=O)=O | 79.5 |